Calculated forces (±0.009 eV/Å), one bond to hydrogen stretched or pressed. Atoms in the order of the SMILES, hydrogens last

molecule	bond	relaxed length (Å)	length (Å)	force on H, away from its neighbour (eV/Å)	energy above the relaxed shape (eV)
C=CCCC(=O)/C=C/[S@@](C)=O	C4–H17	1.10	0.97	6.15	0.35
O=C(O)C/C=C/C=C/C=C/C(F)(F)F	C5–H18	1.08	1.29	-4.14	0.55
CS(=O)(=O)/C=C/C=C\C=C/[C@@H]1CO1	C5–H17	1.08	1.41	-4.75	1.04